Ag16 clusters (±0.05 eV), calculated

isomer  shape    neighbours per atom  mean bond (Å)  relative energy (eV)
A       compact  6.0                  2.81           0.0
B       compact  6.2                  2.82           0.0
C       compact  6.2                  2.82           0.1
D       compact  6.1                  2.82           0.1

Isomer A (Å):
Ag 4.003 -1.367 3.369
Ag 3.687 4.474 -0.417
Ag 5.371 -0.799 -0.783
Ag 2.272 0.425 1.845
Ag 5.136 0.413 1.664
Ag 3.344 -2.258 -1.971
Ag 1.476 2.827 2.956
Ag 1.774 2.586 0.237
Ag 2.424 0.106 -0.867
Ag 3.337 -1.909 0.749
Ag 3.644 1.294 4.017
Ag 4.006 2.958 1.849
Ag 2.724 2.604 -2.352
Ag 4.655 1.890 -0.587
Ag 4.116 0.301 -2.977
Ag 5.984 -2.213 1.489

Isomer B (Å):
Ag (-3.99, 0.81, 0.40); Ag (-2.47, 1.68, 2.82); Ag (-5.61, 3.09, -0.13); Ag (-1.31, 1.46, -0.06); Ag (-1.94, -0.71, 1.42); Ag (0.28, 0.74, 2.12); Ag (1.25, 2.52, 0.18); Ag (-1.41, -0.45, 4.13); Ag (-3.29, 2.60, -1.65); Ag (-0.61, 3.51, 1.96); Ag (-3.16, 3.55, 0.94); Ag (-0.26, 2.18, 4.41); Ag (1.88, 2.96, 2.89); Ag (-0.97, 4.05, -0.81); Ag (-4.20, -0.40, 3.00); Ag (-5.15, 2.26, 2.44)

Isomer C (Å):
Ag -0.208 -1.503 -4.053
Ag 1.971 -2.349 0.045
Ag 2.325 0.468 -0.656
Ag -1.126 1.776 1.974
Ag -0.159 -1.330 -1.322
Ag 0.964 0.731 -2.980
Ag 1.659 1.853 1.680
Ag 3.770 0.575 -2.942
Ag 2.242 -1.741 -2.650
Ag 0.395 -0.453 1.334
Ag -1.809 0.390 -2.576
Ag -2.187 -0.125 0.198
Ag -0.197 1.615 -0.601
Ag 4.357 -1.318 -0.863
Ag 3.337 -0.409 1.663
Ag -1.130 -2.610 0.897

Cd11 clusters (±0.5 kcal/mol)

| isomer | shape | relative energy (kcal/mol) |
| --- | --- | --- |
| A | compact | 0 |
| B | compact | 2 |
| C | compact | 4 |

Isomer A (Å):
atom,x,y,z
Cd,3.329,1.871,-0.209
Cd,0.221,-2.000,-1.509
Cd,-4.353,-1.257,0.729
Cd,0.639,0.996,-1.668
Cd,-2.176,-0.163,-1.322
Cd,-0.074,0.124,3.216
Cd,-1.226,-1.746,1.138
Cd,-2.350,1.103,1.483
Cd,-1.677,2.793,-0.934
Cd,0.465,2.264,1.141
Cd,1.586,-0.592,0.795

Isomer B (Å):
atom,x,y,z
Cd,1.377,-1.192,-0.942
Cd,0.272,1.468,-1.686
Cd,-0.828,-2.971,0.231
Cd,2.288,-0.490,3.304
Cd,3.900,-0.831,0.767
Cd,1.739,1.308,0.945
Cd,-1.059,0.043,0.617
Cd,-0.246,1.303,3.402
Cd,1.926,-2.997,1.452
Cd,2.729,-3.941,-1.742
Cd,-0.516,-1.756,2.980

Isomer C (Å):
Cd (0.28, -1.98, -2.37); Cd (1.96, 0.33, -3.60); Cd (2.05, -2.43, -4.74); Cd (3.35, -1.94, -2.05); Cd (-3.19, 1.88, -4.11); Cd (3.03, -0.36, 0.52); Cd (-0.78, 0.84, -2.44); Cd (4.36, 0.92, -1.84); Cd (-0.04, -0.38, 0.18); Cd (1.57, -2.94, 0.20); Cd (1.62, 1.91, -1.04)

Li8 clusters (±0.5 kcal/mol)

{"isomer": "A", "shape": "round", "relative energy (kcal/mol)": "0"}
{"isomer": "B", "shape": "compact", "relative energy (kcal/mol)": "1"}
{"isomer": "C", "shape": "round", "relative energy (kcal/mol)": "1"}

Isomer A (Å):
atom,x,y,z
Li,-1.232,1.108,-0.948
Li,-1.959,0.168,3.894
Li,1.143,-2.693,1.218
Li,-3.784,-2.929,0.431
Li,-2.963,-0.154,1.113
Li,-1.593,-2.381,2.379
Li,-0.112,-0.020,1.572
Li,-1.169,-1.825,-0.433

Isomer B (Å):
Li 0.170 -0.903 -2.516
Li 1.947 3.700 -2.647
Li 3.922 1.810 -1.285
Li 1.245 1.350 -1.419
Li -0.578 1.993 -3.307
Li 2.960 -0.902 -1.521
Li 1.960 0.591 1.047
Li 2.422 0.862 -3.827

Isomer C (Å):
8
Li8
Li     -2.129     -3.954     -0.447
Li     -1.914     -1.338     -0.198
Li     -1.232      0.858     -1.445
Li     -1.356     -2.035     -2.718
Li     -3.635      0.551      0.581
Li     -3.590     -2.327      1.594
Li     -4.193     -1.798     -1.413
Li     -0.400     -2.292      1.706

Mg6 clusters (±0.5 kcal/mol)

| isomer | shape | neighbours per atom | mean bond (Å) | relative energy (kcal/mol) |
| --- | --- | --- | --- | --- |
| A | compact | 3.7 | 3.18 | 0 |
| B | long | 3.7 | 3.17 | 2 |
| C | compact | 3.7 | 3.20 | 4 |

Isomer A (Å):
Mg -0.106 -3.902 0.038
Mg 2.437 0.588 2.005
Mg 0.921 -2.665 2.776
Mg -0.049 -0.682 0.502
Mg 2.189 1.019 -1.130
Mg 2.543 -1.976 0.138

Isomer B (Å):
6
Mg6
Mg     -2.035     -2.185      2.496
Mg      1.129     -0.557     -1.621
Mg      1.513      2.244     -0.242
Mg     -0.056     -0.057      1.198
Mg     -1.729     -2.052     -0.704
Mg     -1.248      1.172     -1.344

Isomer C (Å):
atom,x,y,z
Mg,-0.877,3.377,0.939
Mg,-2.188,0.456,0.669
Mg,-2.423,0.976,-2.708
Mg,-1.088,3.830,-2.428
Mg,0.295,0.956,2.342
Mg,0.315,1.250,-0.852

S3 clusters (from a machine-learned potential, ±0.5 kcal/mol)

isomer  shape  neighbours per atom  mean bond (Å)  relative energy (kcal/mol)
A       flat   1.3                  1.91           0
B       flat   2.0                  2.07           6

Isomer A (Å):
S (0.82, 0.37, 2.35); S (0.33, -1.13, 1.26); S (-0.45, -0.76, -0.45)

Isomer B (Å):
S 0.715 0.272 -0.862
S -0.309 1.082 0.744
S -1.162 -0.444 -0.364

Se7 clusters (from a machine-learned potential, ±0.5 kcal/mol)

| isomer | shape | neighbours per atom | mean bond (Å) | relative energy (kcal/mol) |
| --- | --- | --- | --- | --- |
| A | flattened | 2.0 | 2.33 | 0 |
| B | compact | 2.0 | 2.34 | 3 |
| C | compact | 2.0 | 2.37 | 14 |
| D | flattened | 2.0 | 2.34 | 18 |
| E | compact | 2.0 | 2.35 | 23 |
| F | compact | 2.3 | 2.44 | 30 |
| G | compact | 1.7 | 2.30 | 32 |

Isomer A (Å):
Se (2.29, 0.31, 1.89); Se (-0.22, -2.44, 1.38); Se (0.08, 2.25, -0.17); Se (0.07, -1.32, -0.56); Se (0.79, 2.12, 2.03); Se (1.25, -1.36, 3.01); Se (-1.41, 0.50, -0.40)

Isomer B (Å):
atom,x,y,z
Se,-2.192,0.391,0.389
Se,-0.933,-1.675,0.988
Se,2.422,-0.587,-0.089
Se,0.956,0.496,-1.511
Se,-0.914,2.044,1.177
Se,0.999,-0.875,1.802
Se,0.602,2.579,-0.634

Isomer C (Å):
Se (-1.56, 1.24, 0.13); Se (0.35, -1.01, 2.15); Se (0.66, 0.89, 0.42); Se (-2.16, -2.34, -0.02); Se (0.04, -2.76, 0.27); Se (-1.67, -0.70, 2.87); Se (-2.18, -0.43, -1.40)